## Calculated enthalpies of isomers (isolated molecules, 298.15 K)

### C15H26BrN (±0.3 kcal/mol)

isomer: ΔH relative to the lowest isomer listed (kcal/mol)
CN(C)[C@H]1C[C@@H]2CCC[C@H]2[C@H]2[C@H](CC[C@H]2Br)C1: 0.2
CN(C)[C@H]1C[C@H]2CCC[C@@H]2[C@H]2[C@H](CC[C@H]2Br)C1: 6.6
CN(C)[C@H]1C[C@H]2CCC[C@H]2[C@H]2[C@@H](CC[C@H]2Br)C1: 0.0
CN(C)[C@H]1C[C@H]2CCC[C@H]2[C@@H]2[C@@H](CC[C@@H]2Br)C1: 7.7

### C5H9FOS (±0.4 kcal/mol)

CS/C=C\[C@H](O)CF: 18.4
F[C@H]1CCC[C@@H](S)O1: 0.0
CSC[C@H](F)C(C)=O: 2.7

### C7H10N2O2 (±0.5 kcal/mol)

N#CN1CC[C@H](CO)CC1=O: 21.1
N#C[C@H]1CCN(CO)C(=O)C1: 9.2
C=CC[C@H]1C(=O)N[C@@H]1C(N)=O: 18.1
NC(=O)[C@H]1C(=O)N[C@@H]1C1CC1: 21.5
COC[C@H]1NC(=O)[C@@H]1CC#N: 36.3
CO[C@H]1CCN(C#N)C(=O)C1: 30.3
O=C1NC(=O)[C@H](C2CCC2)N1: 0.0
NC(=O)[C@H]1NC(=O)[C@@H]1C1CC1: 24.4

### C10H8F4O (±0.7 kcal/mol)

FC[C@H]1O[C@@H]1c1ccc(C(F)(F)F)cc1: 20.6
O/C(=C\c1ccc(F)cc1)CC(F)(F)F: 0.0
O/C(=C\F)Cc1ccc(C(F)(F)F)cc1: 6.2

### C4H6N2O (±0.17 kcal/mol)

COC/N=C/C#N: 0.0
COC/N=C\C#N: 1.7

### C13H11NO (±0.2 kcal/mol)

CC#C[C@H](O)/C=C\c1ccc(C#N)cc1: 1.9
CC#C[C@H](O)/C=C/c1ccc(C#N)cc1: 0.0

### C18H28N4OS (±0.3 kcal/mol)

CC(C)(C)CN(C[C@H]1CCCC[C@H]2OCC[C@@H]12)c1nnsc1C#N: 1.7
CC(C)(C)CN(C[C@H]1CCCC[C@@H]2OCC[C@@H]12)c1nnsc1C#N: 2.5
CC(C)(C)CN(C[C@H]1CCCC[C@@H]2OCC[C@H]12)c1nnsc1C#N: 2.6
CC(C)(C)CN(C[C@H]1CCCC[C@H]2OCC[C@H]12)c1nnsc1C#N: 0.0

### C13H13NOS (±0.3 kcal/mol)

C[S@](=O)[C@@H](c1ccccc1)c1ccncc1: 0.3
C[S@](=O)[C@H](c1ccccc1)c1ccncc1: 0.0